Isomers (calculated, isolated molecules, 298.15 K, machine-learned potential, ±0.3 kcal/mol)

**C20H24OS**

| isomer | relative enthalpy (kcal/mol) |
| --- | --- |
| c1ccc2cc(SC[C@@H]3C[C@H]4CCCC[C@H]4CO3)ccc2c1 | 4.7 |
| c1ccc2cc(SC[C@@H]3C[C@@H]4CCCC[C@H]4CO3)ccc2c1 | 1.8 |
| c1ccc2cc(SC[C@@H]3C[C@H]4CCCC[C@@H]4CO3)ccc2c1 | 1.2 |
| c1ccc2cc(SC[C@@H]3C[C@@H]4CCCC[C@@H]4CO3)ccc2c1 | 0.0 |

**C2H8BFO2Si**

| isomer | relative enthalpy (kcal/mol) |
| --- | --- |
| OB(O)[SiH2]CCF | 12.2 |
| OB(O)C[SiH2]CF | 0.0 |

**C3H4N2O**

| isomer | relative enthalpy (kcal/mol) |
| --- | --- |
| Oc1ccn[nH]1 | 9.5 |
| [C-]#[N+]CC(N)=O | 8.1 |
| Oc1cc[nH]n1 | 5.5 |
| Oc1cnc[nH]1 | 0.0 |